## Calculated reaction thermochemistry (gas phase, 298.15 K, machine-learned potential, ±0.6 kcal/mol)

reaction	heat of reaction (kcal/mol)	ΔG (kcal/mol)
CSCOCBr + ClCl -> ClCSCOCBr + Cl	-26.9	-26.0
CSCOCC#N + ClCl -> CSC(Cl)OCC#N + Cl	-28.7	-27.8
CSCOCC(=O)O + C -> CCOCSC + O=CO	6.4	4.1